Effects of one substituent (calculated, isolated molecules)

**Length of the C:N bond**

substituent: molecule | length of the C:N bond (Å)
bromo: Sc1cc(Br)on1 | 1.311
methylthio: CSc1cc(S)no1 | 1.310
phenyl: Sc1cc(-c2ccccc2)on1 | 1.310
aminomethyl: NCc1cc(S)no1 | 1.309
tert-butyl: CC(C)(C)c1cc(S)no1 | 1.308
carbamoyl: NC(=O)c1cc(S)no1 | 1.312
amino: Nc1cc(S)no1 | 1.309
fluoro: Fc1cc(S)no1 | 1.312
vinyl: C=Cc1cc(S)no1 | 1.310
chloro: Sc1cc(Cl)on1 | 1.311
H: Sc1ccon1 | 1.310
ethynyl: C#Cc1cc(S)no1 | 1.311

**Length of the C=O bond**

substituent: molecule | length of the C=O bond (Å)
trifluoromethyl: CSCOC(=O)CC(F)(F)F | 1.201
ethyl: CCCC(=O)OCSC | 1.204
hydroxy: CSCOC(=O)CO | 1.207
mercapto: CSCOC(=O)CS | 1.203
ethynyl: C#CCC(=O)OCSC | 1.199
peroxycarboxy: CSCOC(=O)CC(=O)OO | 1.200
nitro: CSCOC(=O)C[N+](=O)[O-] | 1.198
nitroamino: CSCOC(=O)CN[N+](=O)[O-] | 1.200
cyano: CSCOC(=O)CC#N | 1.198
methoxycarbonyl: COC(=O)CC(=O)OCSC | 1.202
bromo: CSCOC(=O)CBr | 1.201
acetamido: CSCOC(=O)CNC(C)=O | 1.201

acetyl: CC(=O)COC(=O)CC(=O)N=[N+]=[N-] | 1.201
formyl: [N-]=[N+]=NC(=O)CC(=O)OCC=O | 1.199
H: COC(=O)CC(=O)N=[N+]=[N-] | 1.202
trifluoromethyl: [N-]=[N+]=NC(=O)CC(=O)OCC(F)(F)F | 1.199
carboxy: [N-]=[N+]=NC(=O)CC(=O)OCC(=O)O | 1.199
benzyl: [N-]=[N+]=NC(=O)CC(=O)OCCc1ccccc1 | 1.201
amino: [N-]=[N+]=NC(=O)CC(=O)OCN | 1.205